Calculated conformers (gas phase, atoms numbered as in the SMILES, hydrogens last, ±0.4 kJ/mol)

**C1CCC(OC2CCCC2)CC1**

conformer: shape, relative energy (kJ/mol)
- 1: C3-C4-O5-C6 151°; C4-O5-C6-C7 166°; O5 on C4 equatorial, 0.0
- 2: C3-C4-O5-C6 170°; C4-O5-C6-C7 109°; O5 on C4 equatorial, 3.9
- 3: C3-C4-O5-C6 84°; C4-O5-C6-C7 -162°; O5 on C4 equatorial, 4.1
- 4: C3-C4-O5-C6 -123°; C4-O5-C6-C7 -64°; O5 on C4 equatorial, 12.3
- 5: C3-C4-O5-C6 -98°; C4-O5-C6-C7 71°; O5 on C4 equatorial, 15.5

**CC(C)(CN)C[N+](=O)[O-]**

- 1: C1-C2-C4-N5 174°; C2-C4-N5-H18 -90°; C1-C2-C6-N7 -62°; C2-C6-N7-O8 -84°, 0.0
- 2: C1-C2-C4-N5 59°; C2-C4-N5-H18 146°; C1-C2-C6-N7 169°; C2-C6-N7-O8 -99°, 4.2
- 3: C1-C2-C4-N5 -179°; C2-C4-N5-H18 -77°; C1-C2-C6-N7 -59°; C2-C6-N7-O8 -85°, 5.9
- 4: C1-C2-C4-N5 -64°; C2-C4-N5-H18 -83°; C1-C2-C6-N7 -61°; C2-C6-N7-O8 -86°, 10.6
- 5: C1-C2-C4-N5 -61°; C2-C4-N5-H18 60°; C1-C2-C6-N7 61°; C2-C6-N7-O8 89°, 11.7

**CCO[C@H](c1nccs1)[C@H]1C[C@@H](NC2CCNCC2)[C@@H]2CCC[C@@H]12**

- 1: C1-C2-O3-C4 -84°; C2-O3-C4-C5 -89°; O3-C4-C5-N6 -179°; O3-C4-C10-C11 -65°; C11-C12-N13-C14 74°; N13 on C14 equatorial, 0.0
- 2: C1-C2-O3-C4 -84°; C2-O3-C4-C5 -90°; O3-C4-C5-N6 -179°; O3-C4-C10-C11 -65°; C11-C12-N13-C14 -78°; N13 on C14 equatorial, 1.2
- 3: C1-C2-O3-C4 74°; C2-O3-C4-C5 -86°; O3-C4-C5-N6 136°; O3-C4-C10-C11 172°; C11-C12-N13-C14 -73°; N13 on C14 equatorial, 1.6
- 4: C1-C2-O3-C4 -84°; C2-O3-C4-C5 -90°; O3-C4-C5-N6 179°; O3-C4-C10-C11 -67°; C11-C12-N13-C14 -141°; N13 on C14 equatorial, 1.7
- 5: C1-C2-O3-C4 73°; C2-O3-C4-C5 -115°; O3-C4-C5-N6 -173°; O3-C4-C10-C11 -64°; C11-C12-N13-C14 74°; N13 on C14 equatorial, 2.4